Calculated positions (bohr), molecules relaxed and distorted. Atoms in the order of the SMILES, hydrogens last

**CC(=O)c1cccnc1N[N+](=O)[O-]**

0.0430 hartree higher:
20
positions
C 3.482 -3.094 0.568
C 2.200 -1.115 2.235
O 2.463 -1.123 4.451
C 0.444 0.608 1.029
C 0.157 3.168 2.196
C -1.184 4.971 1.059
C -2.422 4.555 -1.265
N -2.351 2.303 -2.361
C -0.902 0.480 -1.253
N -1.048 -1.761 -2.543
N -2.136 -3.829 -1.525
O -2.851 -5.533 -3.059
O -2.043 -3.963 0.754
H 2.605 -4.779 0.368
H 5.422 -3.400 1.489
H 3.960 -2.316 -1.341
H 1.066 3.310 3.890
H -1.609 6.919 1.834
H -3.378 5.937 -2.291
H -1.579 -1.596 -4.447

Relaxed:
20
positions
C 3.540 -3.014 0.624
C 2.110 -1.133 2.209
O 2.429 -1.015 4.475
C 0.402 0.777 0.979
C 0.155 3.108 2.182
C -1.220 5.026 1.050
C -2.329 4.552 -1.280
N -2.228 2.304 -2.414
C -0.917 0.483 -1.286
N -0.929 -1.820 -2.661
N -2.154 -3.904 -1.566
O -2.948 -5.455 -3.061
O -2.222 -4.019 0.723
H 2.477 -4.774 0.529
H 5.323 -3.398 1.567
H 3.860 -2.344 -1.290
H 1.090 3.369 3.978
H -1.409 6.855 1.932
H -3.369 6.007 -2.269
H -1.659 -1.602 -4.417

**CP(C)[C@@H](CF)c1ccccc1**

Relaxed:
26
positions
C 4.003 -2.918 -0.898
P 2.900 -2.145 2.299
C 3.856 1.184 2.384
C -0.593 -1.967 1.700
C -1.976 -1.704 4.196
F -1.159 0.421 5.528
C -1.430 -0.149 -0.315
C -1.761 -1.007 -2.791
C -2.506 0.627 -4.707
C -2.939 3.162 -4.179
C -2.625 4.041 -1.723
C -1.872 2.406 0.193
H 3.300 -1.600 -2.315
H 6.062 -2.857 -0.893
H 3.432 -4.831 -1.404
H 3.154 2.070 4.099
H 3.189 2.239 0.743
H 5.914 1.234 2.420
H -1.030 -3.884 1.048
H -4.004 -1.488 3.908
H -1.602 -3.336 5.394
H -1.442 -2.984 -3.215
H -2.757 -0.086 -6.605
H -3.523 4.439 -5.664
H -2.962 6.010 -1.291
H -1.631 3.118 2.091

0.0104 hartree higher:
26
positions
C 4.003 -2.918 -0.898
P 2.900 -2.145 2.299
C 3.856 1.184 2.384
C -0.593 -1.967 1.700
C -1.976 -1.704 4.196
F -1.159 0.421 5.528
C -1.430 -0.149 -0.315
C -1.736 -1.164 -2.825
C -2.506 0.627 -4.707
C -2.939 3.162 -4.179
C -2.625 4.041 -1.723
C -1.872 2.406 0.193
H 3.300 -1.600 -2.315
H 6.062 -2.857 -0.893
H 3.432 -4.831 -1.404
H 3.154 2.070 4.099
H 3.189 2.239 0.743
H 5.914 1.234 2.420
H -1.030 -3.884 1.048
H -4.004 -1.488 3.908
H -1.602 -3.336 5.394
H -1.442 -2.984 -3.215
H -2.757 -0.086 -6.605
H -3.523 4.439 -5.664
H -2.962 6.010 -1.291
H -1.631 3.118 2.091